**Heats of reaction (calculated, gas phase, 298.15 K, from a machine-learned potential, ±0.7 kcal/mol)**

{"reaction": "FC(F)(F)c1ccns1 + O[N+](=O)[O-] -> O=[N+]([O-])c1cc(C(F)(F)F)sn1 + O", "delta_h_kcal_per_mol": -23.7, "delta_g_kcal_per_mol": -22.4}
{"reaction": "FC(F)(F)c1ccns1 + C -> Cc1ccns1 + FC(F)F", "delta_h_kcal_per_mol": 0.8, "delta_g_kcal_per_mol": -1.5}
{"reaction": "FC(F)(F)c1ccns1 + O[N+](=O)[O-] -> O=[N+]([O-])c1cnsc1C(F)(F)F + O", "delta_h_kcal_per_mol": -21.1, "delta_g_kcal_per_mol": -19.3}
{"reaction": "FC(F)(F)c1ccns1 + ClCl -> FC(F)(F)c1sncc1Cl + Cl", "delta_h_kcal_per_mol": -25.0, "delta_g_kcal_per_mol": -24.4}
{"reaction": "FC(F)(F)c1ccns1 + ClCl -> FC(F)(F)c1cc(Cl)ns1 + Cl", "delta_h_kcal_per_mol": -27.8, "delta_g_kcal_per_mol": -27.2}
{"reaction": "CCC(=O)CCC(=O)SC + C -> CCC(=O)CC + CSC(C)=O", "delta_h_kcal_per_mol": 3.8, "delta_g_kcal_per_mol": 0.7}
{"reaction": "CCC(=O)CCC(=O)SC + CO -> CCC(O)(CCC(=O)SC)OC", "delta_h_kcal_per_mol": -6.5, "delta_g_kcal_per_mol": 7.6}
{"reaction": "CCC(=O)CCC(=O)SC + ClCl -> CCC(=O)CCC(=O)SCCl + Cl", "delta_h_kcal_per_mol": -25.4, "delta_g_kcal_per_mol": -24.4}
{"reaction": "CCC(=O)CCC(=O)SC + C -> CCC=O + CCCC(=O)SC", "delta_h_kcal_per_mol": 10.8, "delta_g_kcal_per_mol": 8.4}
{"reaction": "CCC(=O)CCC(=O)SC + ClCl -> CSC(=O)CCC(=O)C(C)Cl + Cl", "delta_h_kcal_per_mol": -28.9, "delta_g_kcal_per_mol": -27.8}
{"reaction": "CCC(=O)CCC(=O)SC + NO -> CCC(CCC(=O)SC)=NO + O", "delta_h_kcal_per_mol": -9.2, "delta_g_kcal_per_mol": -7.3}
{"reaction": "CCC(=O)CCC(=O)SC + C#N -> CCC(O)(C#N)CCC(=O)SC", "delta_h_kcal_per_mol": -10.9, "delta_g_kcal_per_mol": 1.4}
{"reaction": "CCC(=O)CCC(=O)SC + O -> CCC(O)(O)CCC(=O)SC", "delta_h_kcal_per_mol": -5.5, "delta_g_kcal_per_mol": 7.1}
{"reaction": "CC(C)(C)CNC(=O)C(N)F + ClCl -> CC(C)(CCl)CNC(=O)C(N)F + Cl", "delta_h_kcal_per_mol": -28.4, "delta_g_kcal_per_mol": -27.5}
{"reaction": "CC(C)(C)CNC(=O)C(N)F + C -> CC(=O)NCC(C)(C)C + NCF", "delta_h_kcal_per_mol": 3.0, "delta_g_kcal_per_mol": 0.1}
{"reaction": "CC(C)(C)CNC(=O)C(N)F + O -> CC(C)(C)CN + NC(F)C(=O)O", "delta_h_kcal_per_mol": 9.9, "delta_g_kcal_per_mol": 8.3}
{"reaction": "CC(C)(C)CNC(=O)C(N)F + C -> CC(C)(C)CNC=O + CC(N)F", "delta_h_kcal_per_mol": 3.9, "delta_g_kcal_per_mol": 1.7}
{"reaction": "CC(C)(C)CNC(=O)C(N)F + ClCl -> CC(C)(C)C(Cl)NC(=O)C(N)F + Cl", "delta_h_kcal_per_mol": -30.1, "delta_g_kcal_per_mol": -29.2}
{"reaction": "CC(C)(C)[N+](=O)[O-] + ClCl -> CC(C)(CCl)[N+](=O)[O-] + Cl", "delta_h_kcal_per_mol": -26.3, "delta_g_kcal_per_mol": -25.7}
{"reaction": "CC(C)(C)[N+](=O)[O-] + 3 [H][H] -> CC(C)(C)N + 2 O", "delta_h_kcal_per_mol": -102.5, "delta_g_kcal_per_mol": -99.0}
{"reaction": "CC(C)(C)[N+](=O)[O-] + C -> CC + CC(C)[N+](=O)[O-]", "delta_h_kcal_per_mol": 5.8, "delta_g_kcal_per_mol": 4.4}